Conformers (computed, isolated molecules, atoms numbered as in the SMILES, hydrogens last, ±0.4 kJ/mol):

CN(C)c1cc(/N=C\C2CC[C@@H]3CCCCCC[C@H]3CC2)[nH]n1

{"conformer": "1", "shape": "C1-N2-C4-C5 166°; C5-C6-N7-C8 19°; N7-C8-C9-C10 143°", "energy_above_the_lowest_kj_per_mol": 0.0}
{"conformer": "2", "shape": "C1-N2-C4-C5 165°; C5-C6-N7-C8 -35°; N7-C8-C9-C10 103°", "energy_above_the_lowest_kj_per_mol": 3.6}
{"conformer": "3", "shape": "C1-N2-C4-C5 -27°; C5-C6-N7-C8 -22°; N7-C8-C9-C10 -142°", "energy_above_the_lowest_kj_per_mol": 4.3}
{"conformer": "4", "shape": "C1-N2-C4-C5 -32°; C5-C6-N7-C8 100°; N7-C8-C9-C10 -130°", "energy_above_the_lowest_kj_per_mol": 5.6}
{"conformer": "5", "shape": "C1-N2-C4-C5 -166°; C5-C6-N7-C8 82°; N7-C8-C9-C10 44°", "energy_above_the_lowest_kj_per_mol": 8.1}

CN(C)c1cc(/N=C/[C@@H]2CCNc3n[nH]nc32)c(N)s1

{"conformer": "1", "shape": "C1-N2-C4-C5 -140°; C5-C6-N7-C8 -9°; N7-C8-C9-C10 -8°; C6-C18-N19-H36 134°", "energy_above_the_lowest_kj_per_mol": 0.0}
{"conformer": "2", "shape": "C1-N2-C4-C5 6°; C5-C6-N7-C8 9°; N7-C8-C9-C10 -107°; C6-C18-N19-H36 -11°", "energy_above_the_lowest_kj_per_mol": 2.7}
{"conformer": "3", "shape": "C1-N2-C4-C5 -139°; C5-C6-N7-C8 138°; N7-C8-C9-C10 2°; C6-C18-N19-H36 -122°", "energy_above_the_lowest_kj_per_mol": 12.2}
{"conformer": "4", "shape": "C1-N2-C4-C5 8°; C5-C6-N7-C8 140°; N7-C8-C9-C10 0°; C6-C18-N19-H36 0°", "energy_above_the_lowest_kj_per_mol": 12.8}
{"conformer": "5", "shape": "C1-N2-C4-C5 10°; C5-C6-N7-C8 141°; N7-C8-C9-C10 8°; C6-C18-N19-H36 -121°", "energy_above_the_lowest_kj_per_mol": 14.3}

CN(C)c1cc(/N=C/c2cnncn2)ccn1

{"conformer": "1", "shape": "C1-N2-C4-C5 -166°; C5-C6-N7-C8 48°; N7-C8-C9-C10 -1°", "energy_above_the_lowest_kj_per_mol": 0.0}
{"conformer": "2", "shape": "C1-N2-C4-C5 -167°; C5-C6-N7-C8 -50°; N7-C8-C9-C10 -1°", "energy_above_the_lowest_kj_per_mol": 0.1}

CN(C)c1cc(/N=N/[C@@H]2C[C@@H]3CCCCC[C@@H]32)ncn1

{"conformer": "1", "shape": "C1-N2-C4-C5 10°; C5-C6-N7-N8 35°; N7-N8-C9-C10 -132°", "energy_above_the_lowest_kj_per_mol": 0.0}
{"conformer": "2", "shape": "C1-N2-C4-C5 11°; C5-C6-N7-N8 -31°; N7-N8-C9-C10 -126°", "energy_above_the_lowest_kj_per_mol": 0.3}
{"conformer": "3", "shape": "C1-N2-C4-C5 9°; C5-C6-N7-N8 -143°; N7-N8-C9-C10 -132°", "energy_above_the_lowest_kj_per_mol": 3.4}
{"conformer": "4", "shape": "C1-N2-C4-C5 -170°; C5-C6-N7-N8 141°; N7-N8-C9-C10 -133°", "energy_above_the_lowest_kj_per_mol": 4.5}

CN(C)c1cc(/N=N/[C@@H]2C[C@H]3CCCCC[C@@H]32)ncn1

{"conformer": "1", "shape": "C1-N2-C4-C5 11°; C5-C6-N7-N8 -36°; N7-N8-C9-C10 -134°", "energy_above_the_lowest_kj_per_mol": 0.0}
{"conformer": "2", "shape": "C1-N2-C4-C5 167°; C5-C6-N7-N8 -37°; N7-N8-C9-C10 -137°", "energy_above_the_lowest_kj_per_mol": 1.2}
{"conformer": "3", "shape": "C1-N2-C4-C5 10°; C5-C6-N7-N8 140°; N7-N8-C9-C10 -137°", "energy_above_the_lowest_kj_per_mol": 2.9}
{"conformer": "4", "shape": "C1-N2-C4-C5 -10°; C5-C6-N7-N8 154°; N7-N8-C9-C10 -132°", "energy_above_the_lowest_kj_per_mol": 4.6}
{"conformer": "5", "shape": "C1-N2-C4-C5 -10°; C5-C6-N7-N8 -34°; N7-N8-C9-C10 3°", "energy_above_the_lowest_kj_per_mol": 4.9}

CN(C)c1cc(NC#COCNN)cc(CN)c1F

{"conformer": "1", "shape": "C1-N2-C4-C5 -122°; C5-C6-N7-C8 178°; C9-O10-C11-N12 -58°; O10-C11-N12-N13 -62°; C11-N12-N13-H31 -157°", "energy_above_the_lowest_kj_per_mol": 0.0}
{"conformer": "2", "shape": "C1-N2-C4-C5 9°; C5-C6-N7-C8 -5°; C9-O10-C11-N12 177°; O10-C11-N12-N13 -66°; C11-N12-N13-H31 -158°", "energy_above_the_lowest_kj_per_mol": 4.8}
{"conformer": "3", "shape": "C1-N2-C4-C5 78°; C5-C6-N7-C8 172°; C9-O10-C11-N12 175°; O10-C11-N12-N13 -66°; C11-N12-N13-H31 -157°", "energy_above_the_lowest_kj_per_mol": 16.4}
{"conformer": "4", "shape": "C1-N2-C4-C5 151°; C5-C6-N7-C8 179°; C9-O10-C11-N12 62°; O10-C11-N12-N13 56°; C11-N12-N13-H31 85°", "energy_above_the_lowest_kj_per_mol": 16.4}
{"conformer": "5", "shape": "C1-N2-C4-C5 -156°; C5-C6-N7-C8 -7°; C9-O10-C11-N12 -169°; O10-C11-N12-N13 59°; C11-N12-N13-H31 85°", "energy_above_the_lowest_kj_per_mol": 16.8}